Tautomers, calculated (isolated molecules, 298.15 K, from a machine-learned potential, ±2 kJ/mol)

tautomer A: tautomer B; ΔH (A to B) (kJ/mol); ΔG (A to B) (kJ/mol); B at equilibrium (%)
COC(O)(CC(=N)O)C1CC1: COC(O)(CC(N)=O)C1CC1; -59.3; -60.2; >99
COC(O)(C=C(N)O)C1CC1: COC(O)(CC(N)=O)C1CC1; -96.3; -96.5; >99